## Tautomeric equilibria, calculated (gas phase, 298.15 K, ±1.2 to 3 kJ/mol)

| tautomer A | tautomer B | ΔH (A to B) (kJ/mol) | ΔG (A to B) (kJ/mol) | B at equilibrium (%) |
| --- | --- | --- | --- | --- |
| NC1CNc2nnoc21 | NC1CN=C2N=NOC21 | 19.3 | 20.9 | <1 |
| C#CCOC(=O)NCCO | C#CCOC(O)=NCCO | 74.7 | 76.1 | <1 |
| O=C(O)C1CC(C2CC2)OC1=O | O=C1OC(C2CC2)CC1=C(O)O | 41.9 | 42.9 | <1 |
| O=C(O)C1CC(C2CC2)OC1=O | O=C(O)C1=C(O)OC(C2CC2)C1 | 39.6 | 40.2 | <1 |
| C#CCC(=O)C=CCNC(C)=O | C#CC=C(O)C=CCNC(C)=O | 4.3 | 5.9 | 8 |
| C#CCC(=O)C=CCNC(C)=O | C#CCC(=O)C=CCN=C(C)O | 53.8 | 56.3 | <1 |
| C#CCC(=O)C=CCNC(C)=O | C#CC=C(O)C=CCN=C(C)O | 54.8 | 58.1 | <1 |
| C#CCC(=O)C=CCNC(C)=O | C#CCC(=O)C=CCNC(=C)O | 104.2 | 107.6 | <1 |
| CC(C)NNC(=NO)OC(=O)c1nsnc1N | CC(C)NN=C(NO)OC(=O)c1ns[nH]c1=N | 133.8 | 134.9 | <1 |
| CC(C)NNC(=NO)OC(=O)c1nsnc1N | CC(C)NN=C(NO)OC(=O)c1nsnc1N | 18.6 | 19.4 | <1 |
| CC(C)NNC(=NO)OC(=O)c1nsnc1N | CC(C)NNC(N=O)OC(=O)c1ns[nH]c1=N | 202.2 | 199.7 | <1 |
| CC(C)NNC(=NO)OC(=O)c1nsnc1N | CC(C)NNC(=NO)OC(=O)c1ns[nH]c1=N | 125.8 | 124.8 | <1 |
| O=C(O)C1CCCCC1S | OC(O)=C1CCCCC1S | 105.3 | 105.9 | <1 |
| CC(=O)Oc1ccccc1C(C)(C)C | C=C(O)Oc1ccccc1C(C)(C)C | 101.2 | 103.9 | <1 |
| ON=CC(F)F | O=NCC(F)F | 60.8 | 59.1 | <1 |
| CN(C)C(=O)CC(=O)O | CN(C)C(O)=CC(=O)O | 24.2 | 28.4 | <1 |
| CN(C)C(=O)CC(=O)O | CN(C)C(=O)C=C(O)O | 34.7 | 37.9 | <1 |
| CCN1CCC(OC(C)=O)CC1=O | C=C(O)OC1CCN(CC)C(=O)C1 | 109.6 | 113.2 | <1 |
| CCN1CCC(OC(C)=O)CC1=O | CCN1CCC(OC(C)=O)C=C1O | 88.9 | 90.2 | <1 |
| CCN1CCC(OC(C)=O)CC1=O | C=C(O)OC1C=C(O)N(CC)CC1 | 200.2 | 204.2 | <1 |
| CNS(=O)(=O)c1cccc(C(N)=O)c1 | CNS(=O)(=O)c1cccc(C(=N)O)c1 | 49.7 | 50.8 | <1 |
| ON=CCc1ccc(F)cc1 | O=NCCc1ccc(F)cc1 | 64.3 | 63.2 | <1 |